Geometry (calculated, isolated molecules, Å, at the energy minimum)

CP(C)CO/C=C/[Si](C)(C)C, C8H19OPSi

Rotational constants (GHz): 1.842, 0.272, 0.269

30
CP(C)CO/C=C/[Si](C)(C)C C8H19OPSi
C 2.0066 -3.0868 2.2983
P 0.1742 -3.1286 2.3754
C -0.1033 -2.0957 3.8659
C -0.2069 -1.8856 1.0718
O 0.5147 -0.6764 1.2672
C 0.3332 0.2928 0.3357
C -0.4490 0.2678 -0.7515
Si -0.5441 1.6997 -1.9246
C -2.3070 2.3116 -2.0319
C 0.0045 1.1456 -3.6237
C 0.5653 3.0811 -1.3299
H 2.3407 -3.5305 1.3610
H 2.4076 -3.6873 3.1139
H 2.3916 -2.0712 2.3725
H 0.4401 -1.1538 3.8136
H -1.1682 -1.8917 3.9720
H 0.2196 -2.6521 4.7450
H 0.0427 -2.3166 0.0974
H -1.2828 -1.6850 1.0815
H 0.9409 1.1512 0.5929
H -1.0347 -0.6233 -0.9525
H -2.9804 1.5142 -2.3501
H -2.6562 2.6769 -1.0656
H -2.3935 3.1262 -2.7530
H 1.0403 0.8048 -3.6077
H -0.6112 0.3204 -3.9849
H -0.0728 1.9590 -4.3471
H 0.5141 3.9232 -2.0222
H 1.6077 2.7645 -1.2736
H 0.2667 3.4451 -0.3459

CP(C)CO/C=C/c1ccc(F)cc1, C11H14FOP

Rotational constants (GHz): 2.439, 0.173, 0.169

28
CP(C)CO/C=C/c1ccc(F)cc1 C11H14FOP
C -0.3720 0.2977 -4.3287
P 0.1620 1.8291 -3.4719
C -1.4697 2.6213 -3.1984
C 0.4512 1.1438 -1.7879
O -0.6634 0.3945 -1.3200
C -0.5350 -0.1800 -0.1016
C 0.5141 -0.1108 0.7287
C 0.5499 -0.7857 2.0320
C 1.3778 -0.2830 3.0400
C 1.4323 -0.8727 4.2971
C 0.6447 -1.9815 4.5389
F 0.6869 -2.5608 5.7516
C -0.1759 -2.5237 3.5665
C -0.2107 -1.9261 2.3140
H -0.7153 0.5566 -5.3294
H -1.1721 -0.2092 -3.7919
H 0.4771 -0.3769 -4.4308
H -2.1821 1.9344 -2.7449
H -1.3491 3.4920 -2.5551
H -1.8573 2.9645 -4.1568
H 0.6562 1.9737 -1.1043
H 1.3409 0.5069 -1.8185
H -1.4321 -0.7286 0.1502
H 1.3755 0.4894 0.4722
H 1.9823 0.5918 2.8405
H 2.0672 -0.4833 5.0787
H -0.7594 -3.4048 3.7882
H -0.8241 -2.3684 1.5415

CP(C)CO/C=C\c1ccc(F)cc1, C11H14FOP

Rotational constants (GHz): 1.146, 0.267, 0.230

28
CP(C)CO/C=C\c1ccc(F)cc1 C11H14FOP
C 2.0687 2.3888 -0.9390
P 0.6014 3.4487 -0.6412
C 0.3325 3.1294 1.1450
C -0.7057 2.3583 -1.3395
O -0.6446 1.0345 -0.8092
C -1.5956 0.1951 -1.2922
C -1.6895 -1.0992 -0.9582
C -0.8478 -1.8855 -0.0601
C 0.2182 -1.3543 0.6800
C 0.9849 -2.1619 1.5103
C 0.6830 -3.5081 1.6003
F 1.4264 -4.2915 2.4010
C -0.3611 -4.0736 0.8928
C -1.1188 -3.2540 0.0684
H 1.9306 1.3796 -0.5539
H 2.9337 2.8436 -0.4581
H 2.2696 2.3390 -2.0086
H 0.3266 2.0647 1.3744
H -0.6165 3.5662 1.4541
H 1.1249 3.6157 1.7124
H -1.6797 2.8039 -1.1160
H -0.5857 2.3288 -2.4264
H -2.3002 0.6373 -1.9869
H -2.5040 -1.6293 -1.4334
H 0.4465 -0.3037 0.6042
H 1.8070 -1.7593 2.0834
H -0.5672 -5.1291 0.9893
H -1.9378 -3.6838 -0.4930